Heats of reaction, computed (gas phase, 298.15 K, ±0.03 eV)

reaction: type; ΔH (eV)
CC(=O)N(C)CC(C)C + O=C=O ⇌ CC(C)CN(C)C(=O)CC(=O)O: reverse of the loss of carbon dioxide; 0.273
CC(CCl)CN(C)C(=O)CC(=O)O + Cl ⇌ CC(C)CN(C)C(=O)CC(=O)O + ClCl: reverse of the chlorination of a saturated carbon; 1.234